Calculated bonds broken and formed (isolated molecules, 298.15 K, bond dissociation enthalpies in kcal/mol, ±0.5 kcal/mol)

CC(C)CN=CCO + CCl → CC(C)C + OCC=NCCl: ΔH 1.7 kcal/mol
  broken: C-C in CC(C)CN=CCO 78.2, C-Cl in CCl 83.6
  formed: C-C in CC(C)C 88.2, C-Cl in OCC=NCCl 71.9